Conformers, calculated (isolated molecules, atoms numbered as in the SMILES, hydrogens last, machine-learned potential, ±0.1 kcal/mol):

**O=C1N[C@@H](C2CCC2)[C@H]1S**

conformer: shape | ΔE (kcal/mol)
1: N3-C4-C5-C6 -77°; C4-C9-S10-H21 137° | 0.00
2: N3-C4-C5-C6 -178°; C4-C9-S10-H21 -82° | 0.74
3: N3-C4-C5-C6 -67°; C4-C9-S10-H21 164° | 0.83
4: N3-C4-C5-C6 38°; C4-C9-S10-H21 143° | 0.87

**CS(=O)(=O)c1cnnc2ccc(S(N)(=O)=O)cc12**

1: C1-S2-C5-C6 108°; C11-C12-S13-N14 82°; C12-S13-N14-H25 105° | 0.00
2: C1-S2-C5-C6 108°; C11-C12-S13-N14 -61°; C12-S13-N14-H25 -106° | 1.00
3: C1-S2-C5-C6 -106°; C11-C12-S13-N14 -144°; C12-S13-N14-H25 -128° | 1.04
4: C1-S2-C5-C6 0°; C11-C12-S13-N14 -78°; C12-S13-N14-H25 125° | 3.05